Electron affinities of radicals, calculated (isolated molecules, 298.15 K, from a machine-learned potential, ±0.5 kcal/mol)

{"radical": "[NH]CCC(N)CCN", "anion": "[NH-]CCC(N)CCN", "electron_affinity_kcal_per_mol": 25.7}
{"radical": "[NH]C(CCN)CCN", "anion": "[NH-]C(CCN)CCN", "electron_affinity_kcal_per_mol": 29.0}